**Enthalpies of isomers, computed (gas phase, 298.15 K)**

C8H8F2N4S (±0.03 eV)

isomer: ΔH relative to the lowest isomer listed (eV)
FC(F)[C@H](Cn1cnnc1)c1cnsc1: 0.325
N#CSc1c(N)c(F)c(N)c(F)c1CN: 0.000

C7H9N3O (±0.02 eV)

CN(C)c1cnc(C=O)nc1: 1.750
CCc1ncc(C(N)=O)cn1: 0.188
NCc1cccnc1C(N)=O: 0.183
CC(=O)Nc1ncccc1N: 0.000

C6H7F3O2 (±0.009 eV)

FC(F)(F)O[C@H]1O[C@H]1C1CC1: 0.030
FC(F)(F)O[C@H]1O[C@@H]1C1CC1: 0.000

C9H8N2O2S (±0.01 eV)

COC(=O)[C@]12CS[C@@H]1c1ncncc12: 2.215
COC(=O)[C@]12CS[C@H]1c1ncncc12: 0.000

C11H12ClF6N3OS (±0.014 eV)

C[C@H]1C[C@H](C(F)(F)F)C[C@@](Cl)(OC(F)(F)F)[C@@H]1Sc1c[nH]nn1: 0.125
C[C@H]1C[C@H](C(F)(F)F)C[C@](Cl)(OC(F)(F)F)[C@H]1Sc1c[nH]nn1: 0.104
C[C@H]1C[C@H](C(F)(F)F)C[C@@](Cl)(OC(F)(F)F)[C@H]1Sc1c[nH]nn1: 0.101
C[C@H]1C[C@@H](C(F)(F)F)C[C@](Cl)(OC(F)(F)F)[C@@H]1Sc1c[nH]nn1: 0.000

C18H25N3O3 (±0.015 eV)

COC(=O)[C@H]1CC[C@H]2CC[C@H](NC(=O)c3ccnc(CN)c3)C[C@H]21: 0.206
COC(=O)[C@H]1CC[C@@H]2CC[C@H](NC(=O)c3ccnc(CN)c3)C[C@@H]21: 0.036
COC(=O)[C@H]1CC[C@@H]2CC[C@H](NC(=O)c3ccnc(CN)c3)C[C@H]21: 0.033
COC(=O)[C@H]1CC[C@H]2CC[C@H](NC(=O)c3ccnc(CN)c3)C[C@@H]21: 0.000

C5H9FO4 (±0.009 eV)

O=C(O)C[C@H](O)[C@H](O)CF: 0.022
O=C(O)C[C@H](O)[C@@H](O)CF: 0.000

C7H12BNO3S (±0.01 eV)

C=C[C@H](NC(C)=O)S/C=C/B(O)O: 0.025
C=C[C@H](NC(C)=O)S/C=C\B(O)O: 0.000